Electron affinities of radicals, calculated (isolated molecules, 298.15 K, machine-learned potential, ±0.7 kcal/mol):

radical,anion,electron affinity (kcal/mol)
COC(=O)c1cc(C#CC2([N]N)CCCNCC2)cnn1,COC(=O)c1cc(C#CC2([N-]N)CCCNCC2)cnn1,26.2
COC(=O)c1cc(F)cnc1CCC12CCCC1[N]CO2,COC(=O)c1cc(F)cnc1CCC12CCCC1[N-]CO2,29.4
COC(=O)c1cc(C#CC2(NN)CCC[N]CC2)cnn1,COC(=O)c1cc(C#CC2(NN)CCC[N-]CC2)cnn1,33.0
COC(=O)c1cc(N[NH])c(C(=O)Nc2cc(O)c(F)cn2)c(F)n1,COC(=O)c1cc(N[NH-])c(C(=O)Nc2cc(O)c(F)cn2)c(F)n1,45.3
COC(=O)c1cc(N[NH])c(N=Cc2nnco2)nn1,COC(=O)c1cc(N[NH-])c(N=Cc2nnco2)nn1,46.4
COC(=O)c1cc(C(=O)C2(O)CC(C)C[N]2)cc2nn[nH]c12,COC(=O)c1cc(C(=O)C2(O)CC(C)C[N-]2)cc2nn[nH]c12,51.8
COC(=O)c1cc([N]N)c(N=Cc2nnco2)nn1,COC(=O)c1cc([N-]N)c(N=Cc2nnco2)nn1,56.7
COC(=O)c1cc([N]N)c(C(=O)Nc2cc(O)c(F)cn2)c(F)n1,COC(=O)c1cc([N-]N)c(C(=O)Nc2cc(O)c(F)cn2)c(F)n1,63.5
COC(=O)c1cc(C[O])cc2cnnc(C=Nc3cncnn3)c12,COC(=O)c1cc(C[O-])cc2cnnc(C=Nc3cncnn3)c12,67.5
COC(=O)c1cc(F)cc([O])c1[Si](C)(C)C,COC(=O)c1cc(F)cc([O-])c1[Si](C)(C)C,68.8
COC(=O)c1cc(C(=O)C2([O])CC(C)CN2)cc2nn[nH]c12,COC(=O)c1cc(C(=O)C2([O-])CC(C)CN2)cc2nn[nH]c12,72.7
COC(=O)c1cc(C(C)(C)C([O])c2nnon2)co1,COC(=O)c1cc(C(C)(C)C([O-])c2nnon2)co1,74.5
COC(=O)c1cc(C(=O)[N]c2ccccn2)n[nH]1,COC(=O)c1cc(C(=O)[N-]c2ccccn2)n[nH]1,77.4
COC(=O)c1cc(NN)c(C(=O)Nc2cc([O])c(F)cn2)c(F)n1,COC(=O)c1cc(NN)c(C(=O)Nc2cc([O-])c(F)cn2)c(F)n1,78.2
COC(=O)c1cc(NN)c(C(=O)[N]c2cc(O)c(F)cn2)c(F)n1,COC(=O)c1cc(NN)c(C(=O)[N-]c2cc(O)c(F)cn2)c(F)n1,80.2
COC(=O)C1=C[N]N=N1,COC(=O)c1c[n-]nn1,94.3
COC(=O)C1=CC(C(=O)Nc2ccccn2)=N[N]1,COC(=O)c1cc(C(=O)Nc2ccccn2)n[n-]1,96.0
COC(=O)c1cc(C(=O)C2(O)CC(C)CN2)cc2c1[N]N=N2,COC(=O)c1cc(C(=O)C2(O)CC(C)CN2)cc2nn[n-]c12,97.1